Conformers (calculated, isolated molecules, atoms numbered as in the SMILES, hydrogens last, machine-learned potential, ±0.1 kcal/mol)

C=C/C=C/C=C/C=C/C(F)F

conformer: shape, ΔE (kcal/mol)
1: C1-C2-C3-C4 180°; C3-C4-C5-C6 180°; C5-C6-C7-C8 180°; C7-C8-C9-F10 -122°, 0.00
2: C1-C2-C3-C4 28°; C3-C4-C5-C6 -179°; C5-C6-C7-C8 -180°; C7-C8-C9-F10 123°, 3.11
3: C1-C2-C3-C4 -179°; C3-C4-C5-C6 179°; C5-C6-C7-C8 -28°; C7-C8-C9-F10 -125°, 3.72
4: C1-C2-C3-C4 179°; C3-C4-C5-C6 -23°; C5-C6-C7-C8 179°; C7-C8-C9-F10 -6°, 3.84
5: C1-C2-C3-C4 -180°; C3-C4-C5-C6 26°; C5-C6-C7-C8 28°; C7-C8-C9-F10 120°, 6.17

C=C/C=C/C=C/C=C\C(F)F

1: C1-C2-C3-C4 180°; C3-C4-C5-C6 180°; C5-C6-C7-C8 179°; C7-C8-C9-F10 120°, 0.00
2: C1-C2-C3-C4 180°; C3-C4-C5-C6 -179°; C5-C6-C7-C8 38°; C7-C8-C9-F10 145°, 1.94
3: C1-C2-C3-C4 30°; C3-C4-C5-C6 -179°; C5-C6-C7-C8 -179°; C7-C8-C9-F10 -123°, 3.12
4: C1-C2-C3-C4 -180°; C3-C4-C5-C6 23°; C5-C6-C7-C8 180°; C7-C8-C9-F10 123°, 3.18

O=CC[C@@H](CCl)[N+](=O)[O-]

1: O1-C2-C3-C4 3°; C2-C3-C4-C5 70°; C3-C4-C5-Cl6 58°; C3-C4-N7-O8 177°, 0.00
2: O1-C2-C3-C4 -5°; C2-C3-C4-C5 177°; C3-C4-C5-Cl6 -65°; C3-C4-N7-O8 158°, 0.53
3: O1-C2-C3-C4 -1°; C2-C3-C4-C5 -64°; C3-C4-C5-Cl6 -62°; C3-C4-N7-O8 -147°, 0.89
4: O1-C2-C3-C4 -4°; C2-C3-C4-C5 177°; C3-C4-C5-Cl6 -178°; C3-C4-N7-O8 -47°, 2.11
5: O1-C2-C3-C4 83°; C2-C3-C4-C5 -53°; C3-C4-C5-Cl6 -176°; C3-C4-N7-O8 -67°, 2.85

C=Cc1cc(CO[C@@H]2CC[C@H]3NCS[C@@H]3C2)ccn1

1: C1-C2-C3-C4 -5°; C4-C5-C6-O7 -135°; C5-C6-O7-C8 68°; C6-O7-C8-C9 -158°; O7 on C8 equatorial; N12 on C11 equatorial; S14 on C15 equatorial, 0.00
2: C1-C2-C3-C4 179°; C4-C5-C6-O7 18°; C5-C6-O7-C8 -162°; C6-O7-C8-C9 -66°; O7 on C8 equatorial; N12 on C11 equatorial; S14 on C15 equatorial, 0.11
3: C1-C2-C3-C4 -180°; C4-C5-C6-O7 150°; C5-C6-O7-C8 -93°; C6-O7-C8-C9 -172°; O7 on C8 equatorial; N12 on C11 equatorial; S14 on C15 equatorial, 0.26
4: C1-C2-C3-C4 180°; C4-C5-C6-O7 -146°; C5-C6-O7-C8 70°; C6-O7-C8-C9 -158°; O7 on C8 equatorial; N12 on C11 equatorial; S14 on C15 equatorial, 2.11
5: C1-C2-C3-C4 -180°; C4-C5-C6-O7 4°; C5-C6-O7-C8 172°; C6-O7-C8-C9 -166°; O7 on C8 equatorial; N12 on C11 equatorial; S14 on C15 equatorial, 2.49